Calculated enthalpies of isomers (isolated molecules, 298.15 K)

**C11H11F3O2 (±3 kJ/mol)**

isomer	ΔH relative to the lowest isomer listed (kJ/mol)
CO/C=C/[C@H](O)c1ccc(C(F)(F)F)cc1	71.5
COc1ccc(/C=C/COC(F)(F)F)cc1	63.4
Cc1ccc(/C=C(\O)COC(F)(F)F)cc1	5.9
Cc1ccc(/C=C/[C@H](O)OC(F)(F)F)cc1	0.0

**C10H20N2OS (±1 kJ/mol)**

isomer	ΔH relative to the lowest isomer listed (kJ/mol)
CN[C@]12CCCC[C@]1(NO)CCCS2	19.3
CN[C@]12CCCC[C@@]1(NO)CCCS2	0.0

**C6H10N2O2 (±0.8 kJ/mol)**

isomer	ΔH relative to the lowest isomer listed (kJ/mol)
C=C(C)C/C(=N/O)C(N)=O	13.6
C=C(C)C/C(=N\O)C(N)=O	0.0

**C6H15N3 (±1.7 kJ/mol)**

isomer	ΔH relative to the lowest isomer listed (kJ/mol)
CN(C)[C@H]1CCNN1C	95.3
NN[C@H]1CCCC[C@@H]1N	0.0

**C9H9F2NO (±2 kJ/mol)**

isomer	ΔH relative to the lowest isomer listed (kJ/mol)
O=N[C@H](CCF)c1ccc(F)cc1	286.7
FC(F)CO/C=C/c1ccncc1	153.1
O=C(Cc1ccncc1)CC(F)F	65.1
Nc1ccc(C(=O)CC(F)F)cc1	19.7
NC(=O)C[C@H](F)c1ccc(F)cc1	0.0

**C10H14ClN3O2 (±1.1 kJ/mol)**

isomer	ΔH relative to the lowest isomer listed (kJ/mol)
O=C(Nc1cnno1)[C@H]1CCCCC[C@H]1Cl	2.1
O=C(Nc1cnno1)[C@H]1CCCCC[C@@H]1Cl	0.0

**C4H7ClFNO (±1.5 kJ/mol)**

isomer	ΔH relative to the lowest isomer listed (kJ/mol)
F[C@H]1CN(Cl)CCO1	161.6
O=C(CCF)NCCl	0.0

**C18H26S2 (±4 kJ/mol)**

isomer	ΔH relative to the lowest isomer listed (kJ/mol)
c1ccc(CS[C@]23CCCCC[C@H]2SCCCC3)cc1	12.6
C[C@H]([C@@H]1CSc2ccsc21)[C@@]12CCCC[C@@H]1CCCC2	0.0